Calculated interaction energies (isolated molecules, molecules kept rigid in the shapes that they have in contact, zero with the same shapes far apart, ±0.1 kcal/mol)

ClC1C=CC=C1 and ClC(Cl)Cl (chloroform), Cl···Cl:

distance (Å),interaction energy (kcal/mol)
3.65,-3.9
3.85,-5.2
4.05,-5.4
4.25,-5.2
4.45,-4.8
4.75,-4.0
5.05,-3.2
5.55,-2.1
6.05,-1.3
7.05,-0.5
8.05,-0.2
10.05,0.0

CCCN=C=S and C1CCOC1 (tetrahydrofuran), S···C:

distance (Å),interaction energy (kcal/mol)
3.42,-3.3
3.62,-4.9
3.82,-5.2
4.02,-5.0
4.22,-4.5
4.52,-3.6
4.82,-2.8
5.32,-1.8
5.82,-1.2
6.82,-0.6
7.82,-0.3
9.82,-0.1